Bond lengths and angles, computed (gas phase, atoms numbered as in the SMILES, hydrogens last)

C[C@@](F)(c1cccc(/C(Cl)=N\O)c1Br)[C@@H]1CCNO1

bond      length (Å)
C1-C2     1.514
C2-F3     1.409
C2-C4     1.524
C4:C5     1.398
C5:C6     1.387
C6:C7     1.384
C7:C8     1.391
C8-C9     1.479
C9-Cl10   1.722
C9=N11    1.273
N11-O12   1.398
C8:C13    1.397
C13-Br14  1.896
C2-C15    1.535
C15-C16   1.535
C16-C17   1.531
C17-N18   1.458
N18-O19   1.435
C13:C4    1.401
O19-C15   1.435

angle      value (degrees)
C1-C2-F3   105.2
C1-C2-C4   113.4
C1-C2-C15  113.3
F3-C2-C4   106.8
F3-C2-C15  105.0
C4-C2-C15  112.2
C2-C4-C5   118.1
C2-C4-C13  124.8
C5-C4-C13  117.1
C4-C5-C6   122.1
C5-C6-C7   119.9
C6-C7-C8   119.5
C7-C8-C9   118.3
C7-C8-C13  120.1

C[C@@](F)(c1cccc(/C(Cl)=N\O)c1Br)[C@H]1CCNO1

bond      length (Å)
C1-C2     1.516
C2-F3     1.409
C2-C4     1.525
C4:C5     1.397
C5:C6     1.387
C6:C7     1.384
C7:C8     1.390
C8-C9     1.479
C9-Cl10   1.722
C9=N11    1.273
N11-O12   1.399
C8:C13    1.396
C13-Br14  1.898
C2-C15    1.532
C15-C16   1.535
C16-C17   1.531
C17-N18   1.457
N18-O19   1.434
C13:C4    1.400
O19-C15   1.436

angle      value (degrees)
C1-C2-F3   105.4
C1-C2-C4   112.9
C1-C2-C15  113.8
F3-C2-C4   106.7
F3-C2-C15  105.3
C4-C2-C15  112.0
C2-C4-C5   118.2
C2-C4-C13  124.6
C5-C4-C13  117.1
C4-C5-C6   122.0
C5-C6-C7   120.0
C6-C7-C8   119.5
C7-C8-C9   118.4
C7-C8-C13  120.1

CC[C@@H]1NC(=O)[C@H]1F

bond   length (Å)
C1-C2  1.522
C2-C3  1.512
C3-N4  1.469
N4-C5  1.368
C5=O6  1.199
C5-C7  1.546
C7-F8  1.366
C7-C3  1.546

angle     value (degrees)
C1-C2-C3  111.3
C2-C3-N4  116.0
C2-C3-C7  117.1
N4-C3-C7  86.6
C3-N4-C5  96.4
N4-C5-O6  133.8
N4-C5-C7  90.2
O6-C5-C7  136.0
C5-C7-F8  115.3
C5-C7-C3  86.3
F8-C7-C3  115.9

COC1(O[C@@H]2CNC[C@H](C(C)C)C2)CCCC1

bond     length (Å)
C1-O2    1.416
O2-C3    1.416
C3-O4    1.402
O4-C5    1.430
C5-C6    1.520
C6-N7    1.455
N7-C8    1.458
C8-C9    1.532
C9-C10   1.536
C10-C11  1.526
C10-C12  1.527
C9-C13   1.530
C3-C14   1.523
C14-C15  1.531
C15-C16  1.552
C16-C17  1.535
C17-C3   1.526
C13-C5   1.520

angle       value (degrees)
C1-O2-C3    115.1
O2-C3-O4    111.1
O2-C3-C14   112.6
O2-C3-C17   105.0
O4-C3-C14   109.0
O4-C3-C17   116.4
C14-C3-C17  102.5
C3-O4-C5    115.6
O4-C5-C6    108.0
O4-C5-C13   110.3
C6-C5-C13   110.4
C5-C6-N7    113.0
C6-N7-C8    112.3
N7-C8-C9    114.7

O=[N+]([O-])c1ccc(/C(CO)=N/O)cc1

bond     length (Å)
O1=N2    1.222
N2-O3    1.222
N2-C4    1.469
C4:C5    1.385
C5:C6    1.388
C6:C7    1.397
C7-C8    1.476
C8-C9    1.510
C9-O10   1.414
C8=N11   1.283
N11-O12  1.405
C7:C13   1.398
C13:C14  1.385
C14:C4   1.387

angle      value (degrees)
O1-N2-O3   124.9
O1-N2-C4   117.6
O3-N2-C4   117.6
N2-C4-C5   118.8
N2-C4-C14  118.8
C5-C4-C14  122.4
C4-C5-C6   118.5
C5-C6-C7   120.6
C6-C7-C8   120.0
C6-C7-C13  119.5
C8-C7-C13  120.5
C7-C8-C9   121.8
C7-C8-N11  116.1
C9-C8-N11  122.2

N[C@@H](Cl)O[C@@H](C(F)F)[C@@H](N)c1nnno1

bond     length (Å)
N1-C2    1.414
C2-Cl3   1.801
C2-O4    1.401
O4-C5    1.419
C5-C6    1.516
C6-F7    1.359
C6-F8    1.356
C5-C9    1.528
C9-N10   1.448
C9-C11   1.501
C11:N12  1.297
N12:N13  1.378
N13:N14  1.246
N14:O15  1.431
O15:C11  1.323

angle       value (degrees)
N1-C2-Cl3   114.4
N1-C2-O4    110.6
Cl3-C2-O4   104.1
C2-O4-C5    113.9
O4-C5-C6    107.8
O4-C5-C9    107.9
C6-C5-C9    111.4
C5-C6-F7    108.5
C5-C6-F8    109.2
F7-C6-F8    107.4
C5-C9-N10   109.2
C5-C9-C11   108.3
N10-C9-C11  115.5
C9-C11-N12  126.4